Calculated conformers (isolated molecules, atoms numbered as in the SMILES, hydrogens last, machine-learned potential, ±0.004 eV)

CC(=O)C[C@H]1C(=O)NC(=O)[C@@H]1C(F)F

conformer: shape | relative energy (eV)
1: C1-C2-C4-C5 175°; C2-C4-C5-C6 -57°; C9-C11-C12-F13 177° | 0.000
2: C1-C2-C4-C5 177°; C2-C4-C5-C6 -57°; C9-C11-C12-F13 72° | 0.117
3: C1-C2-C4-C5 -178°; C2-C4-C5-C6 174°; C9-C11-C12-F13 -54° | 0.137
4: C1-C2-C4-C5 -142°; C2-C4-C5-C6 74°; C9-C11-C12-F13 -66° | 0.144

CC(=O)[C@H](O)[C@H](O)Cc1ccccc1

1: C1-C2-C4-O5 -177°; C2-C4-O5-H19 0°; C2-C4-C6-O7 -176°; C4-C6-O7-H21 -51°; C4-C6-C8-C9 -78°; hydrogen bond O5-H···O3 1.96 Å | 0.000
2: C1-C2-C4-O5 -173°; C2-C4-O5-H19 -4°; C2-C4-C6-O7 -65°; C4-C6-O7-H21 -169°; C4-C6-C8-C9 178°; hydrogen bond O5-H···O3 1.92 Å | 0.026
3: C1-C2-C4-O5 -76°; C2-C4-O5-H19 -86°; C2-C4-C6-O7 66°; C4-C6-O7-H21 -65°; C4-C6-C8-C9 -50°; hydrogen bond O5-H···O7 2.19 Å; hydrogen bond O7-H···O3 2.11 Å | 0.076
4: C1-C2-C4-O5 179°; C2-C4-O5-H19 8°; C2-C4-C6-O7 46°; C4-C6-O7-H21 57°; C4-C6-C8-C9 -55°; hydrogen bond O5-H···O3 1.93 Å | 0.085
5: C1-C2-C4-O5 -173°; C2-C4-O5-H19 -3°; C2-C4-C6-O7 -64°; C4-C6-O7-H21 -167°; C4-C6-C8-C9 60°; hydrogen bond O5-H···O3 1.92 Å | 0.099

CC(=O)[C@H](O)[C@@H](O)Cc1ccccc1

1: C1-C2-C4-O5 175°; C2-C4-O5-H19 8°; C2-C4-C6-O7 57°; C4-C6-O7-H21 53°; C4-C6-C8-C9 62°; hydrogen bond O5-H···O3 1.96 Å | 0.000
2: C1-C2-C4-O5 173°; C2-C4-O5-H19 10°; C2-C4-C6-O7 56°; C4-C6-O7-H21 52°; C4-C6-C8-C9 174°; hydrogen bond O5-H···O3 1.96 Å | 0.084
3: C1-C2-C4-O5 -175°; C2-C4-O5-H19 -2°; C2-C4-C6-O7 -71°; C4-C6-O7-H21 180°; C4-C6-C8-C9 175°; hydrogen bond O5-H···O3 1.95 Å | 0.092
4: C1-C2-C4-O5 -63°; C2-C4-O5-H19 -84°; C2-C4-C6-O7 66°; C4-C6-O7-H21 -70°; C4-C6-C8-C9 62°; hydrogen bond O5-H···O7 2.24 Å; hydrogen bond O7-H···O3 2.13 Å | 0.116
5: C1-C2-C4-O5 10°; C2-C4-O5-H19 -83°; C2-C4-C6-O7 72°; C4-C6-O7-H21 170°; C4-C6-C8-C9 -175°; hydrogen bond O5-H···O7 2.14 Å | 0.136

COc1cccc(OC)c1S(C)(=O)=O

1: C1-O2-C3-C4 72°; C6-C7-O8-C9 -2°; C7-C10-S11-C12 116° | 0.000
2: C1-O2-C3-C4 0°; C6-C7-O8-C9 1°; C7-C10-S11-C12 -180° | 0.023
3: C1-O2-C3-C4 -88°; C6-C7-O8-C9 8°; C7-C10-S11-C12 -69° | 0.036
4: C1-O2-C3-C4 73°; C6-C7-O8-C9 -89°; C7-C10-S11-C12 114° | 0.042

CC(C)c1cccc(CO)n1

1: C1-C2-C4-C5 -119°; C7-C8-C9-O10 -180°; C8-C9-O10-H24 0°; hydrogen bond O10-H···N11 1.96 Å | 0.000
2: C1-C2-C4-C5 83°; C7-C8-C9-O10 -177°; C8-C9-O10-H24 -3°; hydrogen bond O10-H···N11 1.97 Å | 0.037
3: C1-C2-C4-C5 -58°; C7-C8-C9-O10 -179°; C8-C9-O10-H24 -1°; hydrogen bond O10-H···N11 1.97 Å | 0.038
4: C1-C2-C4-C5 121°; C7-C8-C9-O10 1°; C8-C9-O10-H24 180° | 0.100

O=C(O)[C@H](Br)C[SiH3]

1: O1-C2-O3-H8 -2°; O1-C2-C4-Br5 99°; C2-C4-C6-Si7 178° | 0.000
2: O1-C2-O3-H8 1°; O1-C2-C4-Br5 -105°; C2-C4-C6-Si7 -63° | 0.004
3: O1-C2-O3-H8 -3°; O1-C2-C4-Br5 101°; C2-C4-C6-Si7 52° | 0.007
4: O1-C2-O3-H8 2°; O1-C2-C4-Br5 -110°; C2-C4-C6-Si7 -178° | 0.024